A distorted molecule, calculated positions (Å), displacements from the relaxed shape (Å), forces (eV/Å, ±0.009) and work on the way back, half of force times distance (eV). Atoms in the order of the SMILES, hydrogens last

**FC(F)(F)OC=C=CCBr**

14
positions, displacements, forces, work
F -1.635 0.313 -3.269 -0.066 0.039 0.050 -1.462 -0.315 -2.959 0.032
C -0.993 0.286 -2.207 -0.031 -0.018 -0.059 1.359 1.466 4.861 0.178
F -0.773 1.589 -1.798 -0.006 0.013 0.007 0.052 -0.692 -0.623 0.007
F -1.765 -0.205 -1.198 0.007 0.031 0.041 -0.030 -0.242 -0.654 0.017
O 0.152 -0.389 -2.314 -0.043 -0.009 -0.036 1.145 -0.611 0.217 0.026
C 1.005 -0.510 -1.150 -0.013 -0.008 0.012 -0.058 -0.773 -1.947 0.008
C 0.710 0.015 -0.009 -0.102 0.005 -0.029 0.995 -0.754 -2.424 0.017
C 0.585 0.482 1.152 -0.038 0.000 -0.073 0.190 1.950 4.210 0.157
C -0.107 -0.329 2.223 0.015 -0.056 -0.047 -0.591 4.882 1.792 0.183
Br 1.045 -0.745 3.692 -0.033 -0.003 -0.046 0.627 -0.214 0.358 0.018
H 1.911 -1.143 -1.378 0.026 -0.053 0.034 -1.368 0.977 0.197 0.040
H 1.010 1.504 1.497 0.000 0.047 0.001 -0.787 -1.807 -0.783 0.043
H -0.888 0.368 2.732 0.017 0.042 0.010 1.114 -1.334 -1.018 0.024
H -0.552 -1.191 1.939 -0.028 0.014 0.049 -1.185 -2.533 -1.225 0.031

Sum of the work: 0.782 eV. Energy above the relaxed shape: 0.786 eV